## Computed conformers (gas phase, atoms numbered as in the SMILES, hydrogens last, ±0.004 eV)

### C/C(=C/P(C)C)OC(F)(F)F

| conformer | shape | relative energy (eV) |
| --- | --- | --- |
| 1 | C2-C3-P4-C5 173°; C1-C2-O7-C8 -51°; C2-O7-C8-F9 -45° | 0.000 |
| 2 | C2-C3-P4-C5 -47°; C1-C2-O7-C8 -47°; C2-O7-C8-F9 -165° | 0.080 |

### C/C(=C\P(C)C)OC(F)(F)F

| conformer | shape | relative energy (eV) |
| --- | --- | --- |
| 1 | C2-C3-P4-C5 130°; C1-C2-O7-C8 -178°; C2-O7-C8-F9 -62° | 0.000 |
| 2 | C2-C3-P4-C5 125°; C1-C2-O7-C8 -104°; C2-O7-C8-F9 51° | 0.044 |
| 3 | C2-C3-P4-C5 -135°; C1-C2-O7-C8 -48°; C2-O7-C8-F9 -166° | 0.046 |
| 4 | C2-C3-P4-C5 -127°; C1-C2-O7-C8 -46°; C2-O7-C8-F9 -45° | 0.047 |

### C/C(=C/P(C)C)[S@](C)=O

| conformer | shape | relative energy (eV) |
| --- | --- | --- |
| 1 | C2-C3-P4-C5 143°; C1-C2-S7-C8 93° | 0.000 |
| 2 | C2-C3-P4-C5 -170°; C1-C2-S7-C8 -96° | 0.068 |
| 3 | C2-C3-P4-C5 -171°; C1-C2-S7-C8 -75° | 0.076 |
| 4 | C2-C3-P4-C5 -59°; C1-C2-S7-C8 78° | 0.185 |

### C/C(=C/P(C)C)c1ccc(C#N)cc1

| conformer | shape | relative energy (eV) |
| --- | --- | --- |
| 1 | C2-C3-P4-C5 -158°; C1-C2-C7-C8 -53° | 0.000 |
| 2 | C2-C3-P4-C5 -129°; C1-C2-C7-C8 125° | 0.006 |
| 3 | C2-C3-P4-C5 -119°; C1-C2-C7-C8 -84° | 0.032 |

### C/C(=C/P(C)C)c1ccc(C(F)(F)F)cc1

| conformer | shape | relative energy (eV) |
| --- | --- | --- |
| 1 | C2-C3-P4-C5 -59°; C1-C2-C7-C8 -56°; C9-C10-C11-F12 -158° | 0.000 |
| 2 | C2-C3-P4-C5 -58°; C1-C2-C7-C8 -55°; C9-C10-C11-F12 -172° | 0.000 |
| 3 | C2-C3-P4-C5 -57°; C1-C2-C7-C8 126°; C9-C10-C11-F12 108° | 0.001 |
| 4 | C2-C3-P4-C5 -96°; C1-C2-C7-C8 120°; C9-C10-C11-F12 -152° | 0.026 |
| 5 | C2-C3-P4-C5 -91°; C1-C2-C7-C8 -103°; C9-C10-C11-F12 155° | 0.158 |

### C/C(=C\P(C)C)c1ccc(C(F)(F)F)cc1

| conformer | shape | relative energy (eV) |
| --- | --- | --- |
| 1 | C2-C3-P4-C5 134°; C1-C2-C7-C8 32°; C9-C10-C11-F12 127° | 0.000 |
| 2 | C2-C3-P4-C5 -154°; C1-C2-C7-C8 -31°; C9-C10-C11-F12 -91° | 0.005 |
| 3 | C2-C3-P4-C5 84°; C1-C2-C7-C8 -28°; C9-C10-C11-F12 156° | 0.010 |
| 4 | C2-C3-P4-C5 -61°; C1-C2-C7-C8 -33°; C9-C10-C11-F12 -167° | 0.227 |